# Calculated bonds broken and formed (gas phase, 298.15 K, bond dissociation enthalpies in kJ/mol, machine-learned potential, ±2 kJ/mol)

CCCC=CCC(=O)OO + ammonia (N) -> CCCC=CN + peracetic acid (CC(=O)OO)
Broken: C-C in CCCC=CCC(=O)OO 407.3, N-H in ammonia (N) 448.6
Formed: C-N in CCCC=CN 424.8, C-H in peracetic acid (CC(=O)OO) 414.1
ΔH = 855.9 - 838.9 = 17.0 kJ/mol

CCCC=CCC(C)C + hydrogen ([H][H]) -> propane (CCC) + C=CCC(C)C
Broken: C-C in CCCC=CCC(C)C 422.2, H-H in hydrogen ([H][H]) 435.4
Formed: C-H in propane (CCC) 424.1, C-H in C=CCC(C)C 464.9
ΔH = 857.6 - 889.0 = -31.4 kJ/mol

CCCC=CCC(F)(F)F + bromine (BrBr) -> CC(Br)CC=CCC(F)(F)F + hydrogen bromide (Br)
Broken: C-H in CCCC=CCC(F)(F)F 414.2, Br-Br in bromine (BrBr) 192.5
Formed: C-Br in CC(Br)CC=CCC(F)(F)F 298.1, H-Br in hydrogen bromide (Br) 364.7
ΔH = 606.7 - 662.8 = -56.1 kJ/mol